# Computed isomers (gas phase, 298.15 K, from a machine-learned potential, ±1.3 kJ/mol)

## C14H17NO2

isomer                                            ΔH relative to the lowest isomer listed (kJ/mol)
C=C[C@@H]1CC[C@@H]([N+](=O)[O-])C[C@H]1c1ccccc1   0.0
C=C[C@@H]1CC[C@H]([N+](=O)[O-])C[C@H]1c1ccccc1    2.0
C=C[C@@H]1CC[C@H]([N+](=O)[O-])C[C@@H]1c1ccccc1   8.6
C=C[C@@H]1CC[C@@H]([N+](=O)[O-])C[C@@H]1c1ccccc1  17.4

## C10H18ClN3O7S

isomer                                                      ΔH relative to the lowest isomer listed (kJ/mol)
C[C@@](C/C(=N/OCCO)S(N)(=O)=O)(NC(=O)O)[C@@H]1C[C@@]1(O)Cl  0.0
C[C@@](C/C(=N/OCCO)S(N)(=O)=O)(NC(=O)O)[C@H]1C[C@@]1(O)Cl   3.1
C[C@@](C/C(=N/OCCO)S(N)(=O)=O)(NC(=O)O)[C@@H]1C[C@]1(O)Cl   10.2
C[C@@](C/C(=N/OCCO)S(N)(=O)=O)(NC(=O)O)[C@H]1C[C@]1(O)Cl    15.2

## C8H15O3P

isomer                     ΔH relative to the lowest isomer listed (kJ/mol)
CC(=O)OC/C=C/CP(C)(C)=O    0.0
CP(C)[C@@H](CC=O)CCC(=O)O  90.2
C=CCCOC(=O)OCP(C)C         163.7